Calculated proton affinities of CN(C)CC(S)=C=O (gas phase, 298.15 K, ±0.5 kcal/mol)

ion formed: atom; proton affinity (kcal/mol)
C[NH+](C)CC(S)=C=O: N; 225.8